Computed enthalpies of isomers (isolated molecules, 298.15 K)

C9H17NO (±0.009 eV):

isomer: ΔH relative to the lowest isomer listed (eV)
CC(=O)/C=C/N(C)CC(C)C: 0.000
CC(=O)/C=C\N(C)CC(C)C: 0.227

C12H18O (±0.02 eV):

CCc1cccc(OCC(C)C)c1: 0.000
CCC(C)(C)c1ccc(OC)cc1: 0.148